Conformers (computed, isolated molecules, atoms numbered as in the SMILES, hydrogens last, ±0.1 kcal/mol)

C/C(=C\c1ccc(Cl)cc1)C(=O)O

conformer: shape, energy above the lowest (kcal/mol)
1: C2-C3-C4-C5 148°; C1-C2-C11-O12 1°; C2-C11-O13-H22 180°, 0.00
2: C2-C3-C4-C5 146°; C1-C2-C11-O12 -25°; C2-C11-O13-H22 -9°, 5.72
3: C2-C3-C4-C5 42°; C1-C2-C11-O12 174°; C2-C11-O13-H22 0°, 6.16

C/C(O)=C/[S@@](C)=O

1: C1-C2-O3-H11 171°; C2-C4-S5-C6 -96°; hydrogen bond O3-H···O7 1.68 Å, 0.00
2: C1-C2-O3-H11 -179°; C2-C4-S5-C6 128°, 6.14

C#CC(O)(O)CCN

1: C2-C3-O4-H10 -159°; C2-C3-O5-H11 -65°; C2-C3-C6-C7 -178°; C3-C6-C7-N8 -64°; C6-C7-N8-H16 -73°; hydrogen bond O4-H···N8 1.88 Å, 0.00
2: C2-C3-O4-H10 -68°; C2-C3-O5-H11 -88°; C2-C3-C6-C7 61°; C3-C6-C7-N8 64°; C6-C7-N8-H16 -167°; hydrogen bond O5-H···N8 1.88 Å, 1.24
3: C2-C3-O4-H10 163°; C2-C3-O5-H11 58°; C2-C3-C6-C7 167°; C3-C6-C7-N8 47°; C6-C7-N8-H16 -103°; hydrogen bond O4-H···N8 1.92 Å, 1.63
4: C2-C3-O4-H10 57°; C2-C3-O5-H11 165°; C2-C3-C6-C7 -60°; C3-C6-C7-N8 -68°; C6-C7-N8-H16 77°, 3.71
5: C2-C3-O4-H10 -176°; C2-C3-O5-H11 -55°; C2-C3-C6-C7 -63°; C3-C6-C7-N8 -82°; C6-C7-N8-H16 -180°; hydrogen bond N8-H···O5 2.23 Å, 4.48

CC(=O)On1ccc(=O)cc1

1: C1-C2-O4-N5 -180°; C2-O4-N5-C6 88°, 0.00
2: C1-C2-O4-N5 0°; C2-O4-N5-C6 -94°, 3.24

C[C@@H]1C=C1Oc1ccccc1

1: C3-C4-O5-C6 1°; C4-O5-C6-C7 3°, 0.00
2: C3-C4-O5-C6 171°; C4-O5-C6-C7 -35°, 0.68

CC(C)[C@@H]1CC[C@@H]2CSCC[C@]23CCS[C@@H]13

1: C1-C2-C4-C5 -61°, 0.00
2: C1-C2-C4-C5 74°, 0.65
3: C1-C2-C4-C5 65°, 1.39
4: C1-C2-C4-C5 74°, 2.06
5: C1-C2-C4-C5 -166°, 2.87